**Bonds broken and formed (calculated, gas phase, 298.15 K, bond dissociation enthalpies in kJ/mol, machine-learned potential, ±2 kJ/mol)**

CCC(O)CC(=O)CSC + water (O) -> CSCC(=O)O + CCC(C)O
Broken: C-C in CCC(O)CC(=O)CSC 367.7, O-H in water (O) 496.4
Formed: C-O in CSCC(=O)O 453.4, C-H in CCC(C)O 427.2
ΔH = 864.1 - 880.6 = -16.5 kJ/mol